Conformers (computed, isolated molecules, atoms numbered as in the SMILES, hydrogens last, ±0.4 kJ/mol)

Fc1nc(Cc2ccccc2)cs1:

conformer: shape | relative energy (kJ/mol)
1: N3-C4-C5-C6 -180°; C4-C5-C6-C7 87° | 0.0
2: N3-C4-C5-C6 -72°; C4-C5-C6-C7 73° | 4.0
3: N3-C4-C5-C6 -67°; C4-C5-C6-C7 -88° | 4.2

N#Cc1nc(C(N)=O)cs1:

1: N4-C5-C6-N7 1°; C5-C6-N7-H11 -179° | 0.0
2: N4-C5-C6-N7 -152°; C5-C6-N7-H11 27° | 31.8

N#Cc1nc(CO)cs1:

1: N4-C5-C6-O7 180°; C5-C6-O7-H12 179° | 0.0
2: N4-C5-C6-O7 -55°; C5-C6-O7-H12 54° | 0.4